**Geometry (calculated, isolated molecules, Å, at the energy minimum)**

21
C8H6F6O
F -2.0674 -4.6934 -0.9330
C 1.3638 4.4962 -0.5347
C -0.1590 -0.1682 -0.0150
H 2.5132 2.8732 0.3455
H -1.9216 -2.2303 -0.2571
C 0.7923 0.7699 0.1518
F -1.4343 -5.7895 0.8107
H 1.7349 0.5006 0.6154
F -2.9072 -4.2262 0.9824
H -0.3287 2.4099 -0.7214
C -0.9675 -2.4466 0.2013
C 0.6157 2.1439 -0.2624
O -0.7662 -3.7515 0.6064
H 0.9221 -1.8548 0.8590
C -0.0032 -1.5451 0.3904
C 1.5531 3.0846 -0.1054
C -1.7858 -4.6024 0.3670
H -1.0981 0.1127 -0.4810
F 0.1672 4.7169 -1.0853
F 2.2894 4.8597 -1.4352
F 1.4873 5.3403 0.5006
SMILES: FC(F)(F)/C=C/C=C/C=C/OC(F)(F)F

21
C8H6F6O
H 1.7947 -0.5572 -1.8070
F 4.2657 2.8015 0.2565
H 0.3287 0.5023 0.7337
C -0.6755 -0.6467 -0.7125
F -5.3055 -0.6729 -0.6279
C 3.8692 1.9007 1.1553
C -4.3635 -1.2408 0.1398
F 4.8747 1.0399 1.3139
H 3.7392 0.5804 -0.9094
C 0.4082 -0.0261 -0.2084
C 1.6926 -0.0270 -0.8706
O 2.7278 1.2843 0.7853
F 3.6472 2.5108 2.2997
F -4.3443 -0.5787 1.2988
F -4.7842 -2.4877 0.3997
C -3.0425 -1.2506 -0.5447
C -1.9603 -0.6412 -0.0489
H -0.6004 -1.1751 -1.6567
H -2.0338 -0.1118 0.8931
H -3.0220 -1.7913 -1.4810
C 2.7839 0.5871 -0.4087
SMILES: FC(F)(F)/C=C/C=C/C=C\OC(F)(F)F

21
C8H6F6O
C 1.8387 0.9469 4.0438
F 2.5083 2.0558 4.2745
C 0.0430 0.8025 -1.1820
C -0.7317 -0.2641 -1.7815
C 0.7074 -0.1337 2.3402
C -1.9304 -1.3246 -3.6801
F 2.6276 -0.0952 4.3050
C 0.2562 -0.1999 1.0855
F -1.2962 -1.8471 -4.7397
H -0.3022 -1.0885 0.8335
C 0.4810 0.8306 0.0939
C -1.1315 -0.2343 -3.0573
O 1.4350 0.9665 2.7562
H -1.0004 -1.1200 -1.1776
F 0.8109 0.8801 4.8896
F -2.1865 -2.3283 -2.8367
H 0.5433 -0.8999 3.0815
H 1.0522 1.6902 0.4175
F -3.1101 -0.8693 -4.1265
H -0.8985 0.5907 -3.7168
H 0.2837 1.6415 -1.8230
SMILES: FC(F)(F)/C=C/C=C\C=C/OC(F)(F)F

21
C8H6F6O
H 2.9438 -0.2010 1.1773
C -4.1526 0.3255 -0.9734
F 4.8104 -1.5232 0.0585
H -1.4890 0.0913 -0.8288
F -3.4766 0.1981 -2.1181
F -5.0447 -0.6747 -0.9245
F 5.0844 -0.5996 -1.8690
C 4.5049 -0.4672 -0.6962
C 1.0840 -0.0949 0.1302
F 5.0070 0.6061 -0.0847
F -4.8582 1.4632 -1.0521
C -1.9409 0.1946 0.1482
C -1.0884 0.1897 1.3189
H -1.5815 0.2993 2.2763
C 2.4080 -0.2124 0.2391
H -3.7877 0.4263 1.1686
C -3.2701 0.3206 0.2249
O 3.1749 -0.3580 -0.8993
H 0.6456 -0.1158 -0.8575
H 0.7725 0.0721 2.2564
C 0.2543 0.0601 1.3051
SMILES: FC(F)(F)/C=C/C=C\C=C\OC(F)(F)F

28
C13H11F3O
H 4.7324 -3.5678 3.2319
C 3.7924 -3.1908 2.8566
C 1.4525 -3.5255 2.3723
O 0.1479 -1.8059 1.4399
C -3.1127 3.3119 -2.5622
F -3.2881 5.5139 -3.3245
F -4.0923 3.9690 -4.5837
H 2.7193 -5.0121 3.2402
H 0.5639 -4.1394 2.3601
C -2.0665 1.6008 -1.1452
C -1.0151 0.7999 -0.8800
C -3.1025 4.2444 -3.7198
H 2.4207 -0.3769 1.5403
C 2.6605 -4.0021 2.8606
C 2.4961 -1.3974 1.8872
H -4.0157 3.3364 -1.9678
C 0.1244 -0.8875 0.4385
H -2.9362 1.5783 -0.4979
H 4.5740 -1.2516 2.3781
H -1.7852 -0.1765 0.9173
F -1.9578 4.2087 -4.4081
C 1.3817 -2.2270 1.8816
C -2.0847 2.5062 -2.2704
H -1.2066 2.5254 -2.9045
H 0.9962 -0.8667 -0.2057
C -0.9474 -0.1112 0.2349
H -0.1551 0.8362 -1.5419
C 3.7040 -1.8926 2.3722
SMILES: FC(F)(F)/C=C/C=C/C=C/Oc1ccccc1

18
C7H7F3S
C 0.9482 0.9557 -0.1197
C 2.9994 2.3298 -0.3837
C 2.2718 1.0361 -0.2992
H 0.8001 -1.2116 -0.1189
C -1.1058 -0.3539 0.1475
H 0.3722 1.8689 -0.0323
C 0.2289 -0.2937 -0.0335
H -1.6660 0.5720 0.2315
F 2.1944 3.3895 -0.2668
H -3.7389 -0.6834 0.4956
H 2.8963 0.1582 -0.3924
C -3.1830 -1.6094 0.4143
S -4.2070 -3.0131 0.5396
F 3.6479 2.4507 -1.5523
C -1.8512 -1.5855 0.2379
H -1.2976 -2.5146 0.1580
H -3.2394 -3.9259 0.3961
F 3.9299 2.4302 0.5783
SMILES: FC(F)(F)/C=C/C=C/C=C/S